## Calculated reaction thermochemistry (isolated molecules, 298.15 K, from a machine-learned potential, ±3 kJ/mol)

{"reaction": "CC(=O)NCOC(=O)OCF + O → CC(=O)NCO + O=C(O)OCF", "type": "hydrolysis of the C(=O)-O bond", "delta_h_kj_per_mol": 3}
{"reaction": "CC(=O)NCOC(=O)OCF + O → CC(=O)NCOC(=O)O + OCF", "type": "hydrolysis of the C(=O)-O bond", "delta_h_kj_per_mol": 1}
{"reaction": "CC(=O)NCOC(=O)OCF + ClCl → O=C(CCl)NCOC(=O)OCF + Cl", "type": "chlorination of a saturated carbon", "delta_h_kj_per_mol": -107}
{"reaction": "CC(=O)NCOC(=O)OCF + ClCl → CC(=O)NCOC(=O)OC(F)Cl + Cl", "type": "chlorination of a saturated carbon", "delta_h_kj_per_mol": -123}
{"reaction": "CC(=O)NC(C)N=O + O → CC(=O)O + CC(N)N=O", "type": "hydrolysis of the C(=O)-N bond", "delta_h_kj_per_mol": 12}
{"reaction": "CC(=O)NC(C)N=O + C → CC + CC(=O)NCN=O", "type": "exchange of groups with methane", "delta_h_kj_per_mol": 31}
{"reaction": "CC(=O)NC(C)N=O + ClCl → CC(=O)NC(C)(Cl)N=O + Cl", "type": "chlorination of a saturated carbon", "delta_h_kj_per_mol": -117}
{"reaction": "CC(=O)NC(C)N=O + ClCl → CC(=O)NC(CCl)N=O + Cl", "type": "chlorination of a saturated carbon", "delta_h_kj_per_mol": -112}